Torsional energies of Cc1ccc(/C=C/c2cccc(Br)c2)cc1, computed (isolated molecules, the rest relaxed at each angle, atoms numbered as in the SMILES, hydrogens last, machine-learned potential, ±0.1 kcal/mol)

C4-C5-C6-C7 angle (degrees): relative energy (kcal/mol)
0: 0.0
60: 2.4
120: 2.4
180: 0.0
240: 2.4
300: 2.4